# Computed deprotonation enthalpies (isolated molecules, 298.15 K, machine-learned potential, ±0.5 kcal/mol)

## CSCC(=O)NCC(C)=O

ion formed	atom	deprotonation enthalpy (kcal/mol)
CSCC(=O)[N-]CC(C)=O	N	348.3
CSCC(=O)N[CH-]C(C)=O	C	351.9
[CH2-]C(=O)CNC(=O)CSC	C	354.6
CS[CH-]C(=O)NCC(C)=O	C	357.3

## O=Cc1ccc2nc(Cc3ccccc3)[nH]c2c1

ion formed	atom	deprotonation enthalpy (kcal/mol)
O=Cc1ccc2nc(Cc3ccccc3)[n-]c2c1	N	330.2

## CC#Cc1ncccc1S

ion formed	atom	deprotonation enthalpy (kcal/mol)
CC#Cc1ncccc1[S-]	S	335.9

## CCC1CCC(C(=O)OC)C1

ion formed	atom	deprotonation enthalpy (kcal/mol)
CCC1CC[C-](C(=O)OC)C1	C	371.2

## CC(=O)OC=NC(=O)C[Si](C)(C)C

ion formed	atom	deprotonation enthalpy (kcal/mol)
[CH2-]C(=O)OC=NC(=O)C[Si](C)(C)C	C	347.3
CC(=O)OC=NC(=O)[CH-][Si](C)(C)C	C	350.9